# Geometry and vibrations, computed (gas phase, Å, at the energy minimum)

## COc1ccc(/C=C\CC2CC2)cc1, C13H16O

30
COc1ccc(/C=C\CC2CC2)cc1 C13H16O
C -4.899 -1.309 -2.048
O -4.107 -1.524 -0.898
C -3.055 -0.683 -0.709
C -2.282 -0.921 0.428
C -1.187 -0.123 0.705
C -0.824 0.934 -0.141
C 0.331 1.807 0.115
C 1.518 1.464 0.633
C 1.994 0.092 1.010
C 3.422 -0.126 0.575
C 4.293 -1.080 1.336
C 4.534 0.404 1.433
C -1.629 1.173 -1.254
C -2.731 0.376 -1.552
H -5.669 -2.072 -2.028
H -4.307 -1.413 -2.960
H -5.364 -0.322 -2.029
H -2.565 -1.732 1.083
H -0.621 -0.304 1.607
H 0.197 2.843 -0.177
H 2.253 2.252 0.757
H 1.349 -0.670 0.572
H 1.944 -0.037 2.097
H 3.583 -0.078 -0.494
H 3.858 -1.573 2.193
H 5.008 -1.672 0.785
H 4.254 0.895 2.354
H 5.410 0.807 0.950
H -1.386 1.996 -1.913
H -3.320 0.593 -2.430

Vibrational wavenumbers, cm⁻¹: 19, 44, 70, 82, 105, 153, 166, 214, 250, 293, 307, 374, 387, 418, 426, 487, 514, 545, 626, 665, 704, 738, 762, 784, 822, 827, 840, 846, 860, 909, 936, 953, 981, 994, 1009, 1030, 1048, 1058, 1075, 1085, 1129, 1137, 1151, 1183, 1196, 1202, 1212, 1218, 1227, 1254, 1280, 1292, 1322, 1335, 1339, 1417, 1438, 1454, 1472, 1480, 1482, 1506, 1518, 1519, 1554, 1620, 1660, 1694, 3005, 3021, 3081, 3089, 3135, 3140, 3145, 3157, 3158, 3160, 3175, 3194, 3210, 3219, 3227, 3240
Zero-point energy: 161.6 kcal/mol
Entropy at 298.15 K (vibrations below 60 cm^-1 counted as 60): 485.3 J/(mol K)
Rotational constants (GHz): 1.923, 0.252, 0.235

## NS(=O)(=O)c1ncnn1C(F)F, C3H4F2N4O2S

16
NS(=O)(=O)c1ncnn1C(F)F C3H4F2N4O2S
N -0.811 -2.462 1.014
S -0.922 -1.412 -0.202
O -0.513 -2.067 -1.392
O -2.175 -0.746 -0.099
C 0.320 -0.196 0.153
N 1.381 -0.436 0.886
C 2.050 0.752 0.830
N 1.465 1.691 0.117
N 0.344 1.070 -0.319
C -0.606 1.765 -1.145
F -1.035 2.855 -0.499
F -0.005 2.165 -2.271
H 0.085 -2.927 1.061
H -1.120 -2.085 1.898
H 2.985 0.924 1.333
H -1.442 1.108 -1.367

Vibrational wavenumbers, cm⁻¹: 19, 43, 111, 131, 143, 212, 283, 298, 340, 366, 451, 453, 505, 538, 586, 627, 671, 693, 723, 852, 912, 916, 978, 1079, 1099, 1164, 1171, 1190, 1223, 1303, 1313, 1391, 1404, 1424, 1439, 1492, 1536, 1601, 3166, 3281, 3534, 3648
Zero-point energy: 63.3 kcal/mol
Entropy at 298.15 K (vibrations below 60 cm^-1 counted as 60): 432.5 J/(mol K)
Rotational constants (GHz): 1.323, 0.690, 0.548

## NC(=O)c1cccc(CCCc2ccccc2)c1, C16H17NO

35
NC(=O)c1cccc(CCCc2ccccc2)c1 C16H17NO
N -2.204 2.169 -1.030
C -3.078 1.334 -0.398
O -4.285 1.463 -0.502
C -2.468 0.259 0.445
C -3.272 -0.819 0.806
C -2.741 -1.848 1.573
C -1.411 -1.805 1.979
C -0.595 -0.727 1.634
C 0.859 -0.697 2.017
C 1.696 -1.707 1.221
C 1.495 -1.631 -0.293
C 1.707 -0.270 -0.909
C 0.851 0.177 -1.917
C 1.031 1.420 -2.515
C 2.070 2.248 -2.102
C 2.930 1.814 -1.100
C 2.752 0.565 -0.514
C -1.141 0.302 0.871
H -1.243 1.911 -1.162
H -2.610 2.821 -1.677
H -4.301 -0.828 0.480
H -3.363 -2.686 1.854
H -1.004 -2.613 2.574
H 0.971 -0.911 3.081
H 1.247 0.309 1.852
H 2.749 -1.568 1.473
H 1.436 -2.718 1.541
H 2.171 -2.347 -0.768
H 0.482 -1.958 -0.534
H 0.032 -0.458 -2.233
H 0.363 1.740 -3.304
H 2.211 3.217 -2.560
H 3.744 2.448 -0.774
H 3.432 0.243 0.264
H -0.513 1.150 0.627

Vibrational wavenumbers, cm⁻¹: 22, 30, 53, 68, 80, 100, 157, 181, 212, 232, 289, 338, 350, 375, 390, 413, 421, 430, 479, 497, 509, 549, 578, 612, 627, 632, 706, 712, 723, 743, 755, 772, 816, 830, 865, 874, 900, 921, 932, 948, 991, 1005, 1006, 1008, 1017, 1020, 1024, 1051, 1077, 1089, 1106, 1115, 1147, 1171, 1178, 1184, 1200, 1204, 1229, 1244, 1296, 1316, 1330, 1347, 1351, 1366, 1383, 1390, 1401, 1467, 1478, 1490, 1494, 1501, 1526, 1534, 1629, 1630, 1636, 1652, 1657, 1752, 3029, 3037, 3045, 3069, 3082, 3094, 3165, 3168, 3174, 3178, 3182, 3192, 3195, 3206, 3214, 3587, 3719
Zero-point energy: 184.6 kcal/mol
Entropy at 298.15 K (vibrations below 60 cm^-1 counted as 60): 529.3 J/(mol K)
Rotational constants (GHz): 0.570, 0.356, 0.242

## CC(=O)c1ccc(C(N)=O)cc1C(F)(F)F, C10H8F3NO2

24
CC(=O)c1ccc(C(N)=O)cc1C(F)(F)F C10H8F3NO2
C -3.001 -1.022 -1.419
C -2.232 0.272 -1.358
O -2.655 1.285 -1.870
C -0.846 0.298 -0.755
C 0.135 0.884 -1.558
C 1.457 0.943 -1.149
C 1.822 0.447 0.098
C 3.266 0.540 0.489
N 3.539 0.433 1.820
O 4.137 0.677 -0.347
C 0.851 -0.115 0.920
C -0.473 -0.200 0.498
C -1.472 -0.806 1.447
F -1.015 -0.831 2.701
F -2.620 -0.117 1.462
F -1.775 -2.071 1.124
H -3.606 -1.135 -0.521
H -2.336 -1.880 -1.487
H -3.663 -0.980 -2.279
H -0.163 1.293 -2.513
H 2.221 1.374 -1.780
H 2.826 0.615 2.501
H 4.491 0.611 2.088
H 1.113 -0.514 1.888

Vibrational wavenumbers, cm⁻¹: 46, 49, 69, 86, 118, 122, 137, 174, 201, 261, 276, 307, 316, 372, 374, 403, 454, 479, 500, 542, 555, 599, 608, 620, 637, 676, 682, 751, 764, 779, 871, 884, 930, 988, 1008, 1044, 1062, 1097, 1112, 1151, 1158, 1178, 1210, 1272, 1306, 1312, 1344, 1395, 1401, 1443, 1480, 1489, 1533, 1613, 1630, 1661, 1753, 1763, 3063, 3146, 3163, 3204, 3213, 3218, 3599, 3730
Zero-point energy: 106.3 kcal/mol
Entropy at 298.15 K (vibrations below 60 cm^-1 counted as 60): 510.1 J/(mol K)
Rotational constants (GHz): 0.829, 0.370, 0.278